# Computed tautomers (isolated molecules, 298.15 K, ±0.4 to 1 kcal/mol)

| tautomer A | tautomer B | ΔH (A to B) (kcal/mol) | ΔG (A to B) (kcal/mol) | B at equilibrium (%) |
| --- | --- | --- | --- | --- |
| CSCC=NCC(C)=O | CSCC=NC=C(C)O | 0.9 | 1.4 | 9 |
| CSCC=NCC(C)=O | C=C(O)CN=CCSC | 10.3 | 10.8 | <1 |
| CN(CC(N)=O)C1CCCCNC1 | CN(C=C(N)O)C1CCCCNC1 | 20.0 | 20.2 | <1 |
| CN(CC(N)=O)C1CCCCNC1 | CN(CC(=N)O)C1CCCCNC1 | 12.5 | 13.0 | <1 |
| C#CCC(=O)N=[N+]=[N-] | C#CC=C(O)N=[N+]=[N-] | 11.0 | 11.3 | <1 |
| CC(=O)Nc1nccc(N(C)C)n1 | C=C(O)N=c1nccc(N(C)C)[nH]1 | 36.8 | 37.4 | <1 |
| CC(=O)Nc1nccc(N(C)C)n1 | CC(=O)N=c1nccc(N(C)C)[nH]1 | 12.8 | 12.9 | <1 |
| CC(=O)Nc1nccc(N(C)C)n1 | CC(=O)N=c1nc(N(C)C)cc[nH]1 | 8.5 | 8.2 | <1 |
| CC(=O)Nc1nccc(N(C)C)n1 | CC(O)=Nc1nccc(N(C)C)n1 | 7.1 | 7.4 | <1 |
| C=CC(NC=COc1ccccc1)[N+](=O)[O-] | C=CC(NC=COc1ccccc1)=[N+]([O-])O | 7.8 | 8.4 | <1 |
| CS(=O)(=O)C1CCC1C(=O)O | CS(=O)(=O)C1CCC1=C(O)O | 20.5 | 20.9 | <1 |
| O=S(=O)(c1cnc[nH]1)C1CCCCCC1 | O=S(=O)(c1c[nH]cn1)C1CCCCCC1 | 0.3 | 0.3 | 39 |
| O=C(O)CC(=O)Nc1ccccc1 | O=C(O)C=C(O)Nc1ccccc1 | 8.2 | 9.2 | <1 |
| O=C(O)CC(=O)Nc1ccccc1 | OC(O)=CC(O)=Nc1ccccc1 | 20.9 | 21.7 | <1 |
| O=C(O)CC(=O)Nc1ccccc1 | O=C(C=C(O)O)Nc1ccccc1 | 8.9 | 9.9 | <1 |
| O=C(O)CC(=O)Nc1ccccc1 | O=C(O)CC(O)=Nc1ccccc1 | 11.9 | 12.1 | <1 |
| CS(=O)(=O)c1ccc2cc(S)oc2c1 | CS(=O)(=O)c1ccc2c(c1)OC(=S)C2 | 1.6 | 2.0 | 3 |
| COC(=O)C(C)CCN | COC(O)=C(C)CCN | 27.2 | 26.6 | <1 |
| C=Cn1c(NC(=O)C2(C=O)CCNCS2)cc(OC(F)(F)F)c1Br | C=Cn1c(N=C(O)C2(C=O)CCNCS2)cc(OC(F)(F)F)c1Br | 13.0 | 13.0 | <1 |
| CC(C)C(N)C(=O)OCO | CC(C)C(=N)C(O)OCO | 19.4 | 19.3 | <1 |
| CC(C)C(N)C(=O)OCO | CC(C)=C(N)C(O)OCO | 22.5 | 21.7 | <1 |
| CC(C)C(N)C(=O)OCO | CC(C)C(N)=C(O)OCO | 26.0 | 25.8 | <1 |